# Computed conformers of COC(=O)n1nccc1N (isolated molecules, atoms numbered as in the SMILES, hydrogens last, ±0.4 kJ/mol)

| conformer | shape | relative energy (kJ/mol) |
| --- | --- | --- |
| 1 | C1-O2-C3-O4 0°; O2-C3-N5-N6 -5°; C8-C9-N10-H16 -26°; hydrogen bond N10-H···O4 2.02 Å | 0.0 |
| 2 | C1-O2-C3-O4 1°; O2-C3-N5-N6 -176°; C8-C9-N10-H16 158° | 16.8 |
| 3 | C1-O2-C3-O4 153°; O2-C3-N5-N6 -23°; C8-C9-N10-H16 -155°; hydrogen bond N10-H···O4 2.02 Å | 26.1 |